Computed reaction enthalpies from bond strengths (isolated molecules, 298.15 K, bond dissociation enthalpies in kJ/mol, ±2 kJ/mol)

NC(=O)CC=C=O + C (methane) -> CC(N)=O (acetamide) + CC=C=O; broken C-C in NC(=O)CC=C=O 313, C-H in C (methane) 438; formed C-C in CC(N)=O (acetamide) 367, C-H in CC=C=O 377; ΔH 751 - 744 = 7 kJ/mol

C1Cc2[nH]nnc21 + ClCl (chlorine) -> ClC1Cc2nn[nH]c21 + Cl (hydrogen chloride); broken C-H in C1Cc2[nH]nnc21 392, Cl-Cl in ClCl (chlorine) 242; formed C-Cl in ClC1Cc2nn[nH]c21 321, H-Cl in Cl (hydrogen chloride) 431; ΔH 634 - 752 = -118 kJ/mol